## Bond strengths of OCc1cc[nH]n1 (computed, gas phase, 298.15 K, from a machine-learned potential, ±1.8 kJ/mol)

bond: radicals formed; bond dissociation enthalpy (kJ/mol)
C-H: OCc1[c]c[nH]n1 + [H] (hydrogen atom); 505.9
C-H: OCc1c[c][nH]n1 + [H] (hydrogen atom); 500.1
N-H: OCC1=N[N]C=C1 + [H] (hydrogen atom); 446.8
O-H: [O]Cc1cc[nH]n1 + [H] (hydrogen atom); 442.5
C-C: [CH2]O + [c]1cc[nH]n1; 440.9
C-O: [OH] (hydroxyl radical) + [CH2]c1cc[nH]n1; 351.0
C-H: O[CH]c1cc[nH]n1 + [H] (hydrogen atom); 348.7